Calculated enthalpies of homolysis (gas phase, 298.15 K, from a machine-learned potential, ±2 kJ/mol)

CC(C)(C)c1cccc(Cl)c1Br

| bond | radicals formed | enthalpy of homolysis (kJ/mol) |
| --- | --- | --- |
| C-H | CC(C)(C)c1cc[c]c(Cl)c1Br + [H] | 478 |
| C-H | CC(C)(C)c1c[c]cc(Cl)c1Br + [H] | 473 |
| C-H | CC(C)(C)c1[c]ccc(Cl)c1Br + [H] | 461 |
| C-H | [CH2]C(C)(C)c1cccc(Cl)c1Br + [H] | 418 |
| C-C | C[C](C)C + Clc1ccc[c]c1Br | 395 |
| C-Cl | CC(C)(C)c1ccc[c]c1Br + [Cl] | 394 |
| C-C | [CH3] + C[C](C)c1cccc(Cl)c1Br | 318 |
| C-Br | CC(C)(C)c1[c]c(Cl)ccc1 + [Br] | 313 |

NC(=O)COC(=O)OCC(N)=O

| bond | radicals formed | enthalpy of homolysis (kJ/mol) |
| --- | --- | --- |
| N-H | [NH]C(=O)COC(=O)OCC(N)=O + [H] | 475 |
| C-O | NC(=O)C[O] + NC(=O)CO[C]=O | 426 |
| C-N | [NH2] + NC(=O)COC(=O)OC[C]=O | 424 |
| C-H | NC(=O)[CH]OC(=O)OCC(N)=O + [H] | 397 |
| C-C | N[C]=O + [CH2]OC(=O)OCC(N)=O | 368 |
| C-O | [CH2]C(N)=O + NC(=O)COC([O])=O | 364 |

CC(=O)NC(C)O

| bond | radicals formed | enthalpy of homolysis (kJ/mol) |
| --- | --- | --- |
| N-H | CC(=O)[N]C(C)O + [H] | 456 |
| O-H | CC(=O)NC(C)[O] + [H] | 454 |
| C-H | [CH2]C(O)NC(C)=O + [H] | 433 |
| C-N | CC([NH])=O + C[CH]O | 413 |
| C-H | [CH2]C(=O)NC(C)O + [H] | 412 |
| C-N | C[C]=O + CC([NH])O | 411 |
| C-O | C[CH]NC(C)=O + [OH] | 400 |
| C-H | C[C](O)NC(C)=O + [H] | 386 |
| C-C | [CH3] + CC(O)N[C]=O | 375 |
| C-C | CC(=O)N[CH]O + [CH3] | 361 |

NC(=O)CNc1ccccc1

| bond | radicals formed | enthalpy of homolysis (kJ/mol) |
| --- | --- | --- |
| C-H | NC(=O)CNc1cc[c]cc1 + [H] | 476 |
| N-H | [NH]C(=O)CNc1ccccc1 + [H] | 475 |
| C-H | NC(=O)CNc1[c]cccc1 + [H] | 473 |
| C-H | NC(=O)CNc1c[c]ccc1 + [H] | 471 |
| C-N | [NH2] + O=[C]CNc1ccccc1 | 426 |
| C-N | [NH]CC(N)=O + [c]1ccccc1 | 418 |
| N-H | NC(=O)C[N]c1ccccc1 + [H] | 366 |
| C-H | NC(=O)[CH]Nc1ccccc1 + [H] | 338 |
| C-C | N[C]=O + [CH2]Nc1ccccc1 | 335 |
| C-N | [CH2]C(N)=O + [NH]c1ccccc1 | 299 |